Vibrations (computed, gas phase, harmonic)

**Cc1ccc(-c2ccccc2)[nH]1, C11H11N**

Frequencies (harmonic, cm-1): 47, 89, 110, 117, 215, 277, 315, 346, 409, 444, 480, 517, 625, 634, 648, 674, 700, 705, 768, 787, 848, 853, 921, 944, 984, 997, 1002, 1008, 1016, 1048, 1058, 1066, 1093, 1101, 1172, 1201, 1243, 1271, 1314, 1329, 1354, 1417, 1424, 1460, 1488, 1492, 1513, 1518, 1565, 1623, 1639, 1660, 3033, 3091, 3137, 3171, 3182, 3191, 3198, 3209, 3243, 3257, 3673
Zero-point energy: 502 kJ/mol
Entropy at 298.15 K (vibrations below 60 cm^-1 counted as 60): 417.2 J/(mol K)
Rotational constants (GHz): 2.859, 0.513, 0.442

**COc1ccc(S)c([C@@](Cl)(CNN)[C@@H](N)C(C)C)c1, C13H22ClN3OS**

Frequencies (harmonic, cm-1): 37, 56, 63, 76, 78, 82, 128, 134, 155, 161, 181, 208, 218, 227, 238, 244, 253, 265, 275, 290, 305, 318, 322, 340, 346, 366, 371, 412, 427, 472, 491, 510, 553, 581, 612, 646, 661, 681, 722, 753, 779, 811, 831, 881, 902, 928, 935, 946, 952, 962, 971, 980, 1002, 1030, 1046, 1060, 1076, 1102, 1136, 1144, 1162, 1164, 1180, 1182, 1209, 1218, 1232, 1268, 1276, 1300, 1313, 1319, 1344, 1346, 1368, 1372, 1392, 1407, 1416, 1426, 1432, 1483, 1496, 1499, 1508, 1511, 1516, 1519, 1523, 1525, 1530, 1614, 1650, 1658, 1674, 2698, 3022, 3026, 3036, 3039, 3046, 3084, 3092, 3099, 3108, 3113, 3126, 3139, 3162, 3184, 3210, 3244, 3450, 3493, 3545, 3572, 3577
Zero-point energy: 908 kJ/mol
Entropy at 298.15 K (vibrations below 60 cm^-1 counted as 60): 626.6 J/(mol K)
Rotational constants (GHz): 0.338, 0.267, 0.245

**COc1ccc(S)c([C@@](Cl)(CNN)[C@H](N)C(C)C)c1, C13H22ClN3OS**

Frequencies (harmonic, cm-1): 35, 55, 68, 76, 87, 96, 110, 135, 158, 176, 204, 222, 233, 236, 246, 250, 263, 269, 280, 291, 312, 313, 329, 346, 349, 358, 388, 407, 413, 450, 479, 531, 566, 585, 620, 649, 657, 692, 725, 783, 794, 820, 838, 883, 890, 903, 909, 931, 952, 965, 970, 979, 1006, 1040, 1051, 1066, 1083, 1106, 1122, 1140, 1157, 1172, 1183, 1196, 1200, 1210, 1219, 1236, 1263, 1291, 1302, 1329, 1332, 1340, 1361, 1387, 1404, 1407, 1417, 1436, 1445, 1477, 1485, 1492, 1500, 1502, 1507, 1508, 1514, 1516, 1517, 1613, 1647, 1650, 1687, 2667, 3024, 3025, 3032, 3033, 3039, 3056, 3093, 3095, 3098, 3106, 3110, 3142, 3162, 3197, 3225, 3232, 3438, 3508, 3518, 3552, 3599
Zero-point energy: 908 kJ/mol
Entropy at 298.15 K (vibrations below 60 cm^-1 counted as 60): 620.6 J/(mol K)
Rotational constants (GHz): 0.365, 0.257, 0.240

**FC[C@@H]1C[C@H]1/C=C\Oc1ccccc1, C12H13FO**

Frequencies (harmonic, cm-1): 21, 31, 44, 75, 122, 129, 174, 232, 280, 331, 359, 419, 426, 458, 500, 524, 589, 622, 686, 704, 767, 770, 819, 840, 872, 890, 902, 910, 922, 939, 981, 1000, 1002, 1018, 1043, 1051, 1067, 1077, 1079, 1100, 1117, 1171, 1187, 1202, 1206, 1223, 1259, 1280, 1292, 1324, 1327, 1354, 1390, 1433, 1464, 1492, 1509, 1517, 1531, 1640, 1650, 1726, 3051, 3106, 3145, 3170, 3172, 3183, 3186, 3192, 3194, 3206, 3211, 3215, 3237
Zero-point energy: 582 kJ/mol
Entropy at 298.15 K (vibrations below 60 cm^-1 counted as 60): 476.9 J/(mol K)
Rotational constants (GHz): 2.133, 0.229, 0.215